Reaction enthalpies from bond strengths (calculated, gas phase, 298.15 K, bond dissociation enthalpies in kJ/mol, from a machine-learned potential, ±2 kJ/mol)

O=CCC(CCBr)C(=O)O + water, O → O=CCC(O)C(=O)O + bromoethane, CCBr: ΔH 42.4 kJ/mol
  broken: C-C in O=CCC(CCBr)C(=O)O 340.2, O-H in water, O 496.4
  formed: C-O in O=CCC(O)C(=O)O 377.6, C-H in bromoethane, CCBr 416.6